Calculated reaction enthalpies from bond strengths (isolated molecules, 298.15 K, bond dissociation enthalpies in kcal/mol, from a machine-learned potential, ±0.6 kcal/mol)

CC(=O)c1c[nH]c(C2CC2)n1 + ClCl → ClC1CC1 + CC(=O)c1c[nH]c(Cl)n1: ΔH -12.6 kcal/mol
  broken: C-C in CC(=O)c1c[nH]c(C2CC2)n1 120.1, Cl-Cl in ClCl 57.8
  formed: C-Cl in ClC1CC1 91.7, C-Cl in CC(=O)c1c[nH]c(Cl)n1 98.8

C#CC1CC(C(=O)O)CCC1C(=O)O + OO → C#CC1CC(O)CCC1C(=O)O + O=C(O)O: ΔH -63.9 kcal/mol
  broken: C-C in C#CC1CC(C(=O)O)CCC1C(=O)O 91.8, O-O in OO 50.1
  formed: C-O in C#CC1CC(O)CCC1C(=O)O 94.6, C-O in O=C(O)O 111.2

COC(=O)c1cc(S)ccc1Cc1ccccc1 + N → CN + O=C(O)c1cc(S)ccc1Cc1ccccc1: ΔH 1.4 kcal/mol
  broken: C-O in COC(=O)c1cc(S)ccc1Cc1ccccc1 87.0, N-H in N 107.2
  formed: C-N in CN 84.2, O-H in O=C(O)c1cc(S)ccc1Cc1ccccc1 108.6